Chair cut from copper, Cu48, calculated

Root-mean-square spreads of the atoms along three axes (Å): as cut 4.0 × 2.8 × 2.5, relaxed 2.8 × 2.2 × 1.9

Energy released: 33.3 eV, error not measured

---

Dog cut from copper chloride, Cu12Cl12

Root-mean-square spreads of the atoms along three axes (Å): as cut 5.0 × 2.5 × 1.4, relaxed 2.6 × 2.2 × 1.4

Energy released: 18.7 eV, ±2%

As cut (Å):
Cu -5.27 -2.61 -2.69
Cu -5.30 0.02 0.00
Cu -5.28 2.68 -2.63
Cl -3.98 -1.34 -1.33
Cl -3.98 1.34 -3.96
Cu -2.66 0.02 -2.65
Cl -1.34 1.34 -1.32
Cu 0.01 -0.03 -0.01
Cl 1.31 -1.27 -1.34
Cl 1.31 1.34 1.29
Cu 2.67 0.02 -2.65
Cl 4.00 -1.31 1.30
Cl 3.98 1.34 -1.32
Cu 5.29 -2.63 -2.65
Cu 5.33 0.01 -5.33
Cu 5.34 -0.01 0.01
Cu 5.32 2.65 -2.61
Cl 6.68 -1.36 -6.65
Cl 6.63 -1.35 -1.34
Cl 6.62 1.35 -3.96
Cl 6.64 1.35 1.31
Cu 7.96 -0.01 2.68
Cl 9.26 1.32 3.96
Cu 10.62 0.01 5.29

Relaxed (Å):
Cu (-0.45, -1.75, -0.29); Cu (-1.40, 0.77, 0.01); Cu (1.74, -1.12, 1.07); Cl (-2.37, -1.09, 0.38); Cl (1.54, -2.44, -0.69); Cu (-0.00, 1.14, -2.17); Cl (-0.47, 2.60, -0.64); Cu (1.59, 1.37, 0.24); Cl (0.38, -0.40, -3.58); Cl (1.02, 0.62, 2.25); Cu (2.25, -0.48, -2.24); Cl (6.25, -0.27, -0.73); Cl (3.06, 1.49, -1.38); Cu (3.28, -0.73, -4.83); Cu (4.63, 1.38, -5.21); Cu (5.04, 1.34, 0.23); Cu (5.18, -0.05, -3.03); Cl (3.06, 0.65, -6.47); Cl (3.95, -1.92, -3.16); Cl (6.14, 1.79, -3.77); Cl (4.37, 2.48, 1.97); Cu (3.63, 0.46, 2.29); Cl (3.74, -1.78, 2.38); Cu (5.00, -1.19, 0.74)

---

Dumbbell cut from zinc oxide, Zn10O10

Root-mean-square spreads of the atoms along three axes (Å): as cut 4.2 × 1.3 × 1.1, relaxed 5.3 × 1.5 × 0.6

Energy released: 15.8 eV, ±2%

---

Ladder cut from silver chloride, Ag19Cl19

Root-mean-square spreads of the atoms along three axes (Å): as cut 4.8 × 3.4 × 1.3, relaxed 4.1 × 2.4 × 1.6

Energy released: 14.1 eV, ±2%

As cut (Å):
Cl (-5.41, -0.01, -2.74); Ag (-5.43, 0.02, 0.01); Cl (-5.40, -0.00, 2.71); Ag (-5.40, -0.00, 5.44); Cl (-5.43, 0.01, 8.07); Ag (-5.44, -0.01, 10.80); Cl (-5.42, -0.00, 13.47); Cl (-5.38, 2.69, -0.01); Ag (-5.39, 2.70, 2.69); Cl (-5.42, 2.68, 5.40); Ag (-5.42, 2.67, 8.14); Cl (-5.42, 2.66, 10.79); Ag (-5.39, 2.75, 13.50); Cl (-2.72, -0.01, -0.01); Ag (-2.71, 0.01, 2.71); Cl (-2.69, -0.03, 5.44); Cl (-2.71, -0.01, 10.79); Ag (-2.73, 2.73, 5.37); Ag (-2.73, 2.70, 10.80); Ag (0.00, 0.03, -0.02); Cl (0.02, -0.02, 2.71); Ag (-0.00, -0.00, 5.40); Ag (0.01, 0.01, 10.82); Cl (-0.00, 2.68, 5.38); Cl (-0.01, 2.70, 10.79); Ag (2.71, 0.01, -2.72); Cl (2.70, 0.04, 0.03); Ag (2.69, 0.01, 2.72); Cl (2.69, -0.00, 5.39); Ag (2.72, -0.02, 8.05); Cl (2.68, 0.03, 10.80); Ag (2.69, 0.01, 13.51); Ag (2.68, 2.72, 0.03); Cl (2.68, 2.71, 2.68); Ag (2.68, 2.71, 5.37); Cl (2.70, 2.69, 8.11); Ag (2.68, 2.70, 10.81); Cl (2.72, 2.72, 13.45)

Relaxed (Å):
Cl -5.65 -1.58 -0.26
Ag -5.46 0.74 -0.18
Cl -6.31 -0.16 3.34
Ag -4.82 -0.30 5.35
Cl -5.34 0.27 7.68
Ag -3.63 0.30 9.42
Cl -2.52 0.65 11.52
Cl -4.85 3.02 0.27
Ag -5.23 1.88 2.54
Cl -4.17 3.34 4.36
Ag -4.43 2.37 6.59
Cl -3.39 3.46 8.73
Ag -1.80 3.14 10.63
Cl -1.85 -0.56 0.25
Ag -4.21 -1.13 1.72
Cl -2.79 -0.89 3.88
Cl -1.55 -0.89 7.83
Ag -2.37 1.69 3.62
Ag -1.77 1.84 7.71
Ag -0.31 -0.38 2.12
Cl 1.23 -1.18 3.82
Ag -0.55 -0.94 5.56
Ag 0.76 -0.47 8.71
Cl -0.55 1.85 5.50
Cl 0.50 2.38 8.89
Ag -2.80 1.67 0.61
Cl -0.59 2.52 1.87
Ag 2.14 0.66 5.29
Cl 3.02 -0.13 7.54
Ag 3.21 1.00 10.04
Cl 1.84 -0.72 11.12
Ag 0.00 0.88 11.51
Ag 1.11 2.90 3.57
Cl 3.07 3.07 4.98
Ag 2.63 2.73 7.44
Cl 3.96 3.32 9.68
Ag 1.95 3.49 11.04
Cl -0.03 3.43 12.39

---

Spiral cut from silver chloride, Ag17Cl17

Root-mean-square spreads of the atoms along three axes (Å): as cut 4.7 × 4.3 × 3.4, relaxed 3.0 × 2.3 × 2.0

Energy released: 23.2 eV, ±2%

As cut (Å):
Ag -8.12 -2.70 5.39
Ag -8.11 0.02 2.69
Cl -8.11 -0.03 5.42
Cl -8.09 2.67 2.67
Ag -8.10 2.67 5.38
Ag -5.38 -5.42 5.42
Cl -5.41 -2.73 5.39
Ag -5.38 2.71 2.67
Cl -5.41 2.68 10.81
Cl -5.38 5.43 2.71
Ag -5.41 5.40 10.78
Cl -2.70 -5.39 5.43
Ag -2.70 5.41 2.68
Cl -2.70 5.41 10.80
Cl -2.69 8.10 2.73
Ag -2.71 8.07 10.80
Ag 0.03 -5.41 5.40
Cl 0.01 -5.36 8.14
Cl -0.04 5.41 2.71
Ag -0.01 5.44 10.79
Ag 0.01 8.15 2.67
Cl 0.01 8.12 10.81
Ag 2.72 -5.42 8.08
Cl 2.67 -2.71 8.11
Cl 2.69 5.36 0.02
Ag 2.71 5.40 2.69
Ag 2.72 5.41 8.08
Cl 2.70 5.38 10.80
Ag 5.41 -2.71 8.09
Cl 5.41 0.00 8.07
Cl 5.36 2.72 -0.01
Ag 5.40 2.70 8.08
Ag 5.41 5.41 -0.00
Cl 5.39 5.38 8.12

Relaxed (Å):
Ag (-4.11, 0.17, 7.68); Ag (-6.06, 0.55, 4.89); Cl (-6.35, -0.38, 7.06); Cl (-6.10, 1.79, 2.81); Ag (-5.20, 3.64, 4.03); Ag (-1.71, -1.74, 4.62); Cl (-3.89, -1.25, 3.79); Ag (-3.48, 1.06, 2.97); Cl (-4.42, 5.62, 5.09); Cl (-3.31, 2.11, 5.88); Ag (-3.58, 4.65, 7.14); Cl (0.37, -2.13, 5.76); Ag (-0.87, 2.52, 8.64); Cl (-2.71, 4.18, 9.33); Cl (-0.69, 6.08, 6.03); Ag (-0.78, 5.57, 8.71); Ag (-0.77, -0.82, 7.34); Cl (-2.07, 0.20, 9.01); Cl (0.32, 2.50, 6.34); Ag (1.71, 4.09, 9.47); Ag (1.51, 5.20, 6.62); Cl (1.38, 6.46, 9.41); Ag (-1.22, 1.15, 4.86); Cl (-0.25, 0.05, 2.82); Cl (-2.29, 3.25, 2.44); Ag (-1.86, 4.36, 4.67); Ag (2.56, 1.30, 7.63); Cl (1.46, 1.73, 9.78); Ag (1.71, 0.14, 4.28); Cl (3.66, 0.41, 5.67); Cl (2.47, 2.96, 2.72); Ag (3.08, 3.11, 5.05); Ag (0.10, 2.92, 2.67); Cl (3.63, 4.15, 7.20)

---

Stick-man cut from table salt, Na13Cl13

Root-mean-square spreads of the atoms along three axes (Å): as cut 6.5 × 2.1 × 1.3, relaxed 3.4 × 2.1 × 1.7

Energy released: 12.7 eV, ±2%